# Proton affinities, computed (gas phase, 298.15 K, from a machine-learned potential, ±0.5 kcal/mol)

## CCNC(=O)NC1CO1

| ion formed | atom | proton affinity (kcal/mol) |
| --- | --- | --- |
| CCNC(=[OH+])NC1CO1 | O | 219.3 |

## C=COCC=CBr

| ion formed | atom | proton affinity (kcal/mol) |
| --- | --- | --- |
| C=C[OH+]CC=CBr | O | 188.5 |

## COC(C#N)CN(C)C

| ion formed | atom | proton affinity (kcal/mol) |
| --- | --- | --- |
| COC(C#N)C[NH+](C)C | N | 226.4 |